# Calculated reaction thermochemistry (isolated molecules, 298.15 K, from a machine-learned potential, ±0.03 eV)

reaction: type, reaction enthalpy (eV), Gibbs energy of reaction (eV)
- O=C(O)N=CCC(Cl)c1ccc(Cl)cc1 -> O=C(O)N=CC=Cc1ccc(Cl)cc1 + Cl (hydrogen chloride): reverse of the addition of hydrogen chloride to the C=C bond, 0.312, -0.169
- CNC(=O)N=CC=Cc1ccccc1 + O (water) -> O=C(O)N=CC=Cc1ccccc1 + CN (methylamine): reverse of the condensation of the acid with methylamine, 0.481, 0.454